Electron affinities of radicals (computed, gas phase, 298.15 K, from a machine-learned potential, ±3 kJ/mol):

radical                                 anion                                    electron affinity (kJ/mol)
[O]B(O)C(Sc1ccccc1)c1ccc2cccnc2c1C(F)F  [O-]B(O)C(Sc1ccccc1)c1ccc2cccnc2c1C(F)F  337.0